Calculated reaction energies (isolated molecules, 298.15 K, ±0.03 eV):

reaction: type; heat of reaction (eV)
CC(C=[N+]=[N-])CCF + ClCl (chlorine) = CC(Cl)(C=[N+]=[N-])CCF + Cl (hydrogen chloride): chlorination of a saturated carbon; -1.375
CC(C=[N+]=[N-])CCF + C (methane) = CC=[N+]=[N-] + CCCCF: exchange of groups with methane; 0.197
OCCC1=CC(c2cccs2)C1 + BrBr (bromine) = OCCC1(Br)CC(c2cccs2)C1Br: addition of bromine to the C=C bond; -1.430
OCCC1=CC(c2cccs2)C1 + C (methane) = CC1=CC(c2cccs2)C1 + CCO (ethanol): exchange of groups with methane; 0.131
Cc1ccc(Oc2ccccc2)s1 + ClCl (chlorine) = Cc1sc(Oc2ccccc2)cc1Cl + Cl (hydrogen chloride): chlorination of the aromatic ring; -1.226
Cc1ccc(Oc2ccccc2)s1 + O[N+](=O)[O-] (nitric acid) = Cc1sc(Oc2ccccc2)cc1[N+](=O)[O-] + O (water): nitration of the aromatic ring with nitric acid; -1.267